Calculated interaction energies (isolated molecules, molecules kept rigid in the shapes that they have in contact, zero with the same shapes far apart, ±0.1 kcal/mol)

**S[C@@H]1CCN1 and N#Cc1ccccc1 (benzonitrile), S···C**

| distance (Å) | energy (kcal/mol) |
| --- | --- |
| 3.07 | -2.9 |
| 3.27 | -4.6 |
| 3.47 | -5.0 |
| 3.67 | -4.8 |
| 3.87 | -4.3 |
| 4.17 | -3.4 |
| 4.47 | -2.6 |
| 4.97 | -1.6 |
| 5.47 | -1.0 |
| 6.47 | -0.5 |
| 7.47 | -0.2 |
| 9.47 | -0.1 |

**C/C=C/C=C/O and COC (dimethyl ether), H···O**

| distance (Å) | energy (kcal/mol) |
| --- | --- |
| 1.40 | -2.3 |
| 1.60 | -7.5 |
| 1.80 | -8.5 |
| 2.00 | -8.0 |
| 2.20 | -6.9 |
| 2.50 | -5.2 |
| 2.80 | -3.8 |
| 3.30 | -2.3 |
| 3.80 | -1.4 |
| 4.80 | -0.6 |
| 5.80 | -0.3 |
| 7.80 | -0.1 |

**C=C(C)Br and CNC (dimethylamine), Br···N**

| distance (Å) | energy (kcal/mol) |
| --- | --- |
| 3.27 | -2.4 |
| 3.47 | -3.7 |
| 3.67 | -4.0 |
| 3.87 | -3.8 |
| 4.07 | -3.4 |
| 4.37 | -2.7 |
| 4.67 | -2.0 |
| 5.17 | -1.2 |
| 5.67 | -0.8 |
| 6.67 | -0.3 |
| 7.67 | -0.1 |
| 9.67 | 0.0 |

**C#C/C(C)=C/F and CN (methylamine), H···N**

| distance (Å) | energy (kcal/mol) |
| --- | --- |
| 1.92 | -1.6 |
| 2.12 | -3.5 |
| 2.32 | -3.9 |
| 2.52 | -3.7 |
| 2.72 | -3.2 |
| 3.02 | -2.4 |
| 3.32 | -1.8 |
| 3.82 | -1.0 |
| 4.32 | -0.6 |
| 5.32 | -0.2 |
| 6.32 | -0.1 |
| 8.32 | 0.0 |

**Cl (hydrogen chloride) and CP (methylphosphine), H···P**

| distance (Å) | energy (kcal/mol) |
| --- | --- |
| 2.07 | -2.2 |
| 2.27 | -4.0 |
| 2.47 | -4.4 |
| 2.67 | -4.2 |
| 2.87 | -3.7 |
| 3.17 | -2.9 |
| 3.47 | -2.2 |
| 3.97 | -1.4 |
| 4.47 | -0.9 |
| 5.47 | -0.4 |
| 6.47 | -0.2 |
| 8.47 | -0.1 |

**N (ammonia) and N#Cc1ccccc1 (benzonitrile), N···C**

| distance (Å) | energy (kcal/mol) |
| --- | --- |
| 2.99 | -3.0 |
| 3.19 | -4.5 |
| 3.39 | -4.8 |
| 3.59 | -4.6 |
| 3.79 | -4.1 |
| 4.09 | -3.3 |
| 4.39 | -2.6 |
| 4.89 | -1.7 |
| 5.39 | -1.1 |
| 6.39 | -0.6 |
| 7.39 | -0.3 |
| 9.39 | -0.1 |